Calculated bonds broken and formed (gas phase, 298.15 K, bond dissociation enthalpies in kcal/mol, ±0.5 kcal/mol):

CC(=O)NCOC(=O)CN(C)C + methane (C) → COCNC(C)=O + CN(C)CC=O: ΔH 30.7 kcal/mol
  broken: O-C in CC(=O)NCOC(=O)CN(C)C 98.1, C-H in methane (C) 104.7
  formed: O-C in COCNC(C)=O 84.4, C-H in CN(C)CC=O 87.7

NCCC=NCCl + hydrogen peroxide (OO) → OC=NCCl + ethanolamine (NCCO): ΔH -61.8 kcal/mol
  broken: C-C in NCCC=NCCl 93.7, O-O in hydrogen peroxide (OO) 50.1
  formed: C-O in OC=NCCl 108.9, C-O in ethanolamine (NCCO) 96.7

COCNC(=O)C(N)C1CC1 + hydrogen ([H][H]) → cyclopropane (C1CC1) + COCNC(=O)CN: ΔH -4.5 kcal/mol
  broken: C-C in COCNC(=O)C(N)C1CC1 89.6, H-H in hydrogen ([H][H]) 104.1
  formed: C-H in cyclopropane (C1CC1) 108.7, C-H in COCNC(=O)CN 89.5